Enthalpies of isomers, computed (gas phase, 298.15 K)

**C15H21O2P (±0.3 kcal/mol)**

isomer	relative enthalpy (kcal/mol)
C=C[C@@H](OC/C=C/c1ccc(OC)cc1)P(C)C	0.0
C=C[C@@H](OC/C=C\c1ccc(OC)cc1)P(C)C	2.0

**C17H20N6O (±0.3 kcal/mol)**

isomer	relative enthalpy (kcal/mol)
C(#C[C@@H]1CCCC[C@@H]1CNc1cnnnc1)OCc1ccncn1	0.0
C(#C[C@@H]1CCCC[C@H]1CNc1cnnnc1)OCc1ccncn1	1.2

**C12H9NO2 (±0.7 kcal/mol)**

isomer	relative enthalpy (kcal/mol)
O=Cc1cccnc1Oc1ccccc1	0.0
O=Cc1ccncc1Oc1ccccc1	7.8
N#Cc1ccc(C2=C[C@@H]2CC(=O)O)cc1	29.0
C#CCOC(=O)Cc1ccc(C#N)cc1	30.7
C=Cc1ccc2cccc([N+](=O)[O-])c2c1	55.0
CC#CCC#Cc1ccc([N+](=O)[O-])cc1	122.3